**Calculated bond dissociation enthalpy by substituent (gas phase, 298.15 K, ±0.5 kcal/mol)**

substituent,molecule,product,bond dissociation enthalpy (kcal/mol)
carbamoyl,NC(=O)c1cccc(C(F)(F)F)c1,NC(=O)c1[c]c(C(F)(F)F)ccc1 + [H],112.2
benzyl,FC(F)(F)c1cccc(Cc2ccccc2)c1,FC(F)(F)c1[c]c(Cc2ccccc2)ccc1 + [H],114.0
methoxy,COc1cccc(C(F)(F)F)c1,COc1[c]c(C(F)(F)F)ccc1 + [H],114.1
chloromethyl,FC(F)(F)c1cccc(CCl)c1,FC(F)(F)c1[c]c(CCl)ccc1 + [H],114.6
cyano,N#Cc1cccc(C(F)(F)F)c1,N#Cc1[c]c(C(F)(F)F)ccc1 + [H],116.1

substituent,molecule,product,bond dissociation enthalpy (kcal/mol)
tert-butyl,CC(C)(C)C(N)NC(=O)c1ccccc1,CC(C)(C)C(N)NC(=O)c1c[c]ccc1 + [H],112.7
cyclopropyl,NC(NC(=O)c1ccccc1)C1CC1,NC(NC(=O)c1c[c]ccc1)C1CC1 + [H],112.7
methoxycarbonyl,COC(=O)C(N)NC(=O)c1ccccc1,COC(=O)C(N)NC(=O)c1c[c]ccc1 + [H],112.8
formyl,NC(C=O)NC(=O)c1ccccc1,NC(C=O)NC(=O)c1c[c]ccc1 + [H],112.8
cyano,N#CC(N)NC(=O)c1ccccc1,N#CC(N)NC(=O)c1c[c]ccc1 + [H],113.3

substituent,molecule,product,bond dissociation enthalpy (kcal/mol)
bromo,CSCS(=O)(=O)NCBr,[CH2]SC + O=[S](=O)NCBr,66.1
isopropyl,CSCS(=O)(=O)NCC(C)C,[CH2]SC + CC(C)CN[S](=O)=O,66.7
benzyl,CSCS(=O)(=O)NCCc1ccccc1,[CH2]SC + O=[S](=O)NCCc1ccccc1,67.3
nitro,CSCS(=O)(=O)NC[N+](=O)[O-],[CH2]SC + O=[N+]([O-])CN[S](=O)=O,67.8
mercapto,CSCS(=O)(=O)NCS,[CH2]SC + O=[S](=O)NCS,68.4